Computed conformers of O=C[C@H](CO)CB(O)O (isolated molecules, atoms numbered as in the SMILES, hydrogens last, ±0.4 kJ/mol)

conformer: shape, relative energy (kJ/mol)
1: O1-C2-C3-C4 4°; C2-C3-C4-O5 163°; C3-C4-O5-H14 178°; C2-C3-C6-B7 -162°; C3-C6-B7-O8 154°; hydrogen bond O9-H···O5 1.77 Å, 0.0
2: O1-C2-C3-C4 138°; C2-C3-C4-O5 -62°; C3-C4-O5-H14 179°; C2-C3-C6-B7 -58°; C3-C6-B7-O8 -42°, 7.6
3: O1-C2-C3-C4 -2°; C2-C3-C4-O5 61°; C3-C4-O5-H14 -67°; C2-C3-C6-B7 -67°; C3-C6-B7-O8 167°; hydrogen bond O5-H···O1 2.16 Å, 16.1

18
O=C[C@H](CO)CB(O)O conformer 1, 0.0 kJ/mol
O 0.788 3.001 -0.590
C -0.086 2.289 -0.160
C 0.098 0.848 0.250
C 1.559 0.466 0.123
O 1.783 -0.733 0.870
C -0.884 -0.002 -0.577
B -1.241 -1.469 -0.089
O -2.454 -1.951 -0.492
O -0.447 -2.260 0.669
H -1.121 2.664 -0.065
H -0.182 0.791 1.309
H 1.814 0.316 -0.928
H 2.183 1.269 0.513
H 2.700 -0.993 0.773
H -1.834 0.533 -0.659
H -0.507 -0.063 -1.605
H -2.581 -2.855 -0.196
H 0.412 -1.851 0.854

18
O=C[C@H](CO)CB(O)O conformer 2, 7.6 kJ/mol
O -0.196 -1.964 -0.800
C -0.489 -0.884 -1.253
C -0.392 0.404 -0.473
C 0.177 1.488 -1.368
O 1.485 1.084 -1.749
C 0.379 0.190 0.824
B -0.278 -0.919 1.732
O -1.638 -0.918 1.848
O 0.421 -1.819 2.485
H -0.869 -0.795 -2.286
H -1.427 0.684 -0.244
H -0.458 1.613 -2.251
H 0.202 2.437 -0.826
H 1.858 1.751 -2.327
H 0.392 1.131 1.381
H 1.417 -0.048 0.586
H -1.943 -1.627 2.418
H 1.360 -1.806 2.302

18
O=C[C@H](CO)CB(O)O conformer 3, 16.1 kJ/mol
O -0.782 0.963 -2.370
C -0.077 0.812 -1.396
C -0.064 -0.429 -0.542
C -1.080 -1.445 -1.040
O -0.819 -1.881 -2.357
C -0.309 -0.045 0.922
B 0.824 0.788 1.630
O 0.523 1.373 2.826
O 2.051 0.861 1.031
H 0.605 1.620 -1.078
H 0.942 -0.853 -0.634
H -1.043 -2.329 -0.406
H -2.085 -1.017 -0.960
H -0.962 -1.116 -2.922
H -1.265 0.474 1.027
H -0.422 -0.966 1.505
H 1.242 1.841 3.252
H 2.720 1.348 1.514